**Interaction energies (computed, isolated molecules, molecules kept rigid in the shapes that they have in contact, zero with the same shapes far apart, from a machine-learned potential, ±0.004 eV)**

NC(=S)CCl and uracil, O=c1cc[nH]c(=O)[nH]1, S···H:

distance (Å)	interaction energy (eV)
1.89	-0.293
2.09	-0.655
2.29	-0.734
2.49	-0.691
2.69	-0.605
2.99	-0.466
3.29	-0.350
3.79	-0.217
4.29	-0.139
5.29	-0.064
6.29	-0.034
8.29	-0.013

N[C@@H](O)Cl and acetamide, CC(N)=O, Cl···H:

distance (Å)	interaction energy (eV)
1.90	-0.472
2.10	-0.799
2.30	-0.876
2.50	-0.831
2.70	-0.737
3.00	-0.578
3.30	-0.439
3.80	-0.276
4.30	-0.178
5.30	-0.083
6.30	-0.044
8.30	-0.017

CS/C=C/C=O and c1cnc[nH]1, O···H:

distance (Å)	interaction energy (eV)
1.56	-0.262
1.76	-0.441
1.96	-0.481
2.16	-0.459
2.36	-0.412
2.66	-0.332
2.96	-0.260
3.46	-0.171
3.96	-0.113
4.96	-0.052
5.96	-0.026
7.96	-0.008